## Calculated enthalpies of isomers (isolated molecules, 298.15 K)

### C8H12OS (±0.02 eV)

isomer: ΔH relative to the lowest isomer listed (eV)
C#CCC[C@H](CC=O)SC: 1.867
CCCOCc1cccs1: 0.459
CC[C@H](CO)c1cccs1: 0.000

### C13H20F3NO4 (±0.013 eV)

FC(F)(F)O[C@]1(O[C@]23CNCC[C@H]2CCO3)CCCOC1: 0.139
FC(F)(F)O[C@]1(O[C@@]23CNCC[C@@H]2CCO3)CCCOC1: 0.000
FC(F)(F)O[C@]1(O[C@@]23CNCC[C@H]2CCO3)CCCOC1: 0.331
FC(F)(F)O[C@]1(O[C@]23CNCC[C@@H]2CCO3)CCCOC1: 0.279

### C5H7NO4 (±0.009 eV)

COC(=O)/C(C)=C\[N+](=O)[O-]: 0.060
COC(=O)/C(C)=C/[N+](=O)[O-]: 0.000

### C4H8N2O2 (±0.008 eV)

C/N=C(/CO)C(N)=O: 0.171
C/N=C(\CO)C(N)=O: 0.000